**Computed proton affinities (isolated molecules, 298.15 K, from a machine-learned potential, ±0.02 eV)**

**CS(=O)C(N)(O)Cc1ccc(F)cc1**

{"ion_formed": "CS(=[OH+])C(N)(O)Cc1ccc(F)cc1", "atom": "O", "proton_affinity_ev": 9.512}
{"ion_formed": "CS(=O)C([NH3+])(O)Cc1ccc(F)cc1", "atom": "N", "proton_affinity_ev": 9.254}

**O=C(O)C1(CO)CCCNCC1**

{"ion_formed": "O=C(O)C1(CO)CCC[NH2+]CC1", "atom": "N", "proton_affinity_ev": 9.918}

**CC(=O)Oc1cccc(CCCl)c1**

{"ion_formed": "CC(=[OH+])Oc1cccc(CCCl)c1", "atom": "O", "proton_affinity_ev": 8.874}

**CCOC=CC1CC(Nc2ncsn2)CN1**

{"ion_formed": "CCOC=CC1CC(Nc2ncsn2)C[NH2+]1", "atom": "N", "proton_affinity_ev": 10.568}
{"ion_formed": "CCOC=CC1CC([NH2+]c2ncsn2)CN1", "atom": "N", "proton_affinity_ev": 9.562}

**C=CC=CC(=O)c1ccc(Cl)cc1**

{"ion_formed": "C=CC=CC(=[OH+])c1ccc(Cl)cc1", "atom": "O", "proton_affinity_ev": 9.187}